Electron affinities of radicals, computed (isolated molecules, 298.15 K, from a machine-learned potential, ±0.03 eV):

| radical | anion | electron affinity (eV) |
| --- | --- | --- |
| COCNC(=O)c1cccc(C[NH])c1 | COCNC(=O)c1cccc(C[NH-])c1 | 1.263 |
| COc1cccc(C(=O)N[CH]C#N)c1 | COc1cccc(C(=O)N[CH-]C#N)c1 | 1.834 |
| [CH2]C(=O)Nc1cccc(C(=O)NCOC)c1 | [CH2-]C(=O)Nc1cccc(C(=O)NCOC)c1 | 2.245 |
| [CH2]C(=O)Oc1cccc(C(=O)NCOC)c1 | [CH2-]C(=O)Oc1cccc(C(=O)NCOC)c1 | 2.442 |
| COCNC(=O)c1cccc([S])c1 | COCNC(=O)c1cccc([S-])c1 | 2.621 |
| COCNC(=O)c1cccc([O])c1 | COCNC(=O)c1cccc([O-])c1 | 2.693 |
| COc1cccc(C(=O)[N]CC(C)(C)C)c1 | COc1cccc(C(=O)[N-]CC(C)(C)C)c1 | 2.953 |
| COC[N]C(=O)c1cccc(C)c1 | COC[N-]C(=O)c1cccc(C)c1 | 3.048 |
| COCNC(=O)c1cccc([N]C(C)=O)c1 | COCNC(=O)c1cccc([N-]C(C)=O)c1 | 3.051 |
| COC[N]C(=O)c1cccc(C2CC2)c1 | COC[N-]C(=O)c1cccc(C2CC2)c1 | 3.076 |
| COC[N]C(=O)c1cccc(O)c1 | COC[N-]C(=O)c1cccc(O)c1 | 3.171 |
| COC[N]C(=O)c1cccc(CN)c1 | COC[N-]C(=O)c1cccc(CN)c1 | 3.180 |
| COC[N]C(=O)c1cccc(OC(C)=O)c1 | COC[N-]C(=O)c1cccc(OC(C)=O)c1 | 3.190 |
| COC[N]C(=O)c1cccc(SC)c1 | COC[N-]C(=O)c1cccc(SC)c1 | 3.193 |
| COC[N]C(=O)c1cccc(NC(C)=O)c1 | COC[N-]C(=O)c1cccc(NC(C)=O)c1 | 3.236 |
| COC[N]C(=O)c1cccc(S)c1 | COC[N-]C(=O)c1cccc(S)c1 | 3.243 |
| COC[N]C(=O)c1cccc(F)c1 | COC[N-]C(=O)c1cccc(F)c1 | 3.267 |
| COC[N]C(=O)c1cccc(C=O)c1 | COC[N-]C(=O)c1cccc(C=O)c1 | 3.425 |
| COc1cccc(C(=O)[N]CC#N)c1 | COc1cccc(C(=O)[N-]CC#N)c1 | 3.624 |